# Reaction enthalpies from bond strengths (computed, isolated molecules, 298.15 K, bond dissociation enthalpies in kJ/mol, ±2 kJ/mol)

CC(C)C1CC(F)CO1 + hydrogen ([H][H]) -> CCC1CC(F)CO1 + methane (C); broken C-C in CC(C)C1CC(F)CO1 375, H-H in hydrogen ([H][H]) 435; formed C-H in CCC1CC(F)CO1 418, C-H in methane (C) 438; ΔH 810 - 856 = -46 kJ/mol

CC(C)C1CC(O)CO1 + hydrogen bromide (Br) -> CC(C)Br + OC1CCOC1; broken C-C in CC(C)C1CC(O)CO1 351, Br-H in hydrogen bromide (Br) 365; formed C-Br in CC(C)Br 298, C-H in OC1CCOC1 391; ΔH 716 - 689 = 27 kJ/mol